Geometry and vibrations (calculated, gas phase, Å, at the energy minimum):

**C=CO[C@H](/C=C/Br)Cc1ccccc1, C12H13BrO**

27
C=CO[C@H](/C=C/Br)Cc1ccccc1 C12H13BrO
H -2.184 -0.858 -0.223
H -0.226 1.565 -2.156
H -2.007 0.842 -0.646
H 1.535 0.962 -3.774
C 0.123 0.543 -2.216
C -1.646 0.243 3.259
H -0.232 -0.670 1.314
H 2.350 -1.372 -3.909
C 0.039 -1.731 -1.456
C 1.578 -1.107 -3.201
H 1.906 0.475 0.831
H 0.466 -0.020 3.311
C -1.460 -0.051 -0.343
H -0.386 -2.490 -0.810
O -1.921 0.342 1.934
H -0.441 -0.024 4.922
C -0.427 -0.419 -1.370
Br 2.402 2.938 0.751
H -0.506 2.385 1.071
C 1.034 -2.075 -2.364
C 0.020 1.439 1.025
H 1.380 -3.098 -2.422
C -0.465 0.049 3.847
C 1.119 0.204 -3.126
H -2.558 0.334 3.831
C -0.830 0.202 1.030
C 1.338 1.392 0.890

Vibrational wavenumbers, cm⁻¹: 24, 36, 47, 76, 81, 126, 141, 169, 218, 254, 277, 345, 354, 411, 434, 482, 517, 596, 623, 629, 710, 712, 746, 765, 794, 830, 837, 860, 898, 929, 960, 974, 988, 991, 1006, 1019, 1028, 1050, 1052, 1108, 1132, 1172, 1181, 1200, 1228, 1234, 1244, 1300, 1315, 1332, 1352, 1360, 1373, 1377, 1448, 1488, 1494, 1534, 1633, 1655, 1668, 1680, 3026, 3053, 3106, 3166, 3174, 3175, 3184, 3187, 3196, 3206, 3207, 3208, 3279
Zero-point energy: 136.8 kcal/mol
Entropy at 298.15 K (vibrations below 60 cm^-1 counted as 60): 504.6 J/(mol K)
Rotational constants (GHz): 0.484, 0.393, 0.240

**C=CO[C@H](/C=C\Br)Cc1ccccc1, C12H13BrO**

27
C=CO[C@H](/C=C\Br)Cc1ccccc1 C12H13BrO
Br -0.698 -1.139 2.274
H 4.477 -1.043 -0.384
H 0.493 0.098 -2.229
H 1.285 0.134 0.712
C 1.262 -0.336 -0.274
O 2.593 -0.482 -0.764
H 4.192 -1.726 1.909
C -3.334 1.678 0.226
H -4.308 1.942 0.613
C 0.556 0.595 -1.260
H 2.384 -1.333 1.876
C 3.512 -0.985 0.100
C 3.334 -1.364 1.365
C -1.950 0.310 -1.195
C -2.203 2.372 0.646
H -0.686 -3.096 0.709
H -0.075 2.573 0.477
C -0.222 -2.124 0.740
H -4.078 0.107 -1.034
C 0.597 -1.676 -0.204
C -3.204 0.648 -0.698
C -0.810 0.994 -0.776
H 1.189 1.475 -1.382
H -1.853 -0.494 -1.913
C -0.952 2.031 0.146
H 0.798 -2.338 -1.040
H -2.297 3.178 1.360

Vibrational wavenumbers, cm⁻¹: 28, 39, 52, 71, 102, 113, 169, 204, 220, 289, 324, 354, 388, 410, 478, 511, 564, 596, 627, 629, 672, 710, 712, 729, 768, 830, 845, 857, 890, 927, 946, 974, 986, 990, 1004, 1019, 1024, 1045, 1050, 1104, 1122, 1166, 1175, 1199, 1228, 1236, 1242, 1314, 1318, 1334, 1353, 1361, 1380, 1387, 1450, 1488, 1494, 1534, 1633, 1655, 1671, 1680, 3047, 3054, 3104, 3153, 3167, 3173, 3176, 3186, 3195, 3206, 3207, 3228, 3270
Zero-point energy: 137.0 kcal/mol
Entropy at 298.15 K (vibrations below 60 cm^-1 counted as 60): 495.0 J/(mol K)
Rotational constants (GHz): 0.708, 0.416, 0.312

**C=C[C@H]1N[C@@H]1CF, C5H8FN**

15
C=C[C@H]1N[C@@H]1CF C5H8FN
H 1.723 0.083 1.261
H -1.115 -0.593 1.315
F 0.612 -2.642 1.891
H -0.176 1.591 -2.539
H 0.926 0.077 -0.915
C -0.692 1.464 -0.499
C -0.138 -0.656 0.855
C -0.795 1.960 -1.731
C 0.398 -2.032 0.662
H -1.308 1.848 0.305
H 1.354 -2.004 0.137
H -1.498 2.746 -1.963
N 0.768 0.425 1.246
C 0.243 0.388 -0.132
H -0.303 -2.656 0.107

Vibrational wavenumbers, cm⁻¹: 75, 113, 152, 253, 314, 378, 466, 515, 686, 815, 883, 925, 933, 989, 1016, 1021, 1055, 1079, 1104, 1143, 1221, 1255, 1258, 1309, 1315, 1341, 1402, 1450, 1501, 1511, 1697, 3046, 3105, 3135, 3148, 3163, 3172, 3244, 3504
Zero-point energy: 78.2 kcal/mol
Entropy at 298.15 K (vibrations below 60 cm^-1 counted as 60): 353.5 J/(mol K)
Rotational constants (GHz): 8.864, 1.199, 1.132

**C[P@]([C@H](N)NO)[C@]1(CN)c2c[nH]nc2[C@H](O)[C@]1(NN)[N+](=O)[O-], C9H19N8O4P**

41
C[P@]([C@H](N)NO)[C@]1(CN)c2c[nH]nc2[C@H](O)[C@]1(NN)[N+](=O)[O-] C9H19N8O4P
C 1.896 -1.593 1.108
N -1.429 2.588 -1.887
N -2.732 1.024 -0.732
H 0.878 3.296 0.625
H -3.315 1.855 -0.775
C -1.768 1.190 -1.830
H 4.196 -2.896 -0.373
N -1.083 0.342 1.767
H -0.735 2.813 -1.178
H 1.620 -0.036 -3.013
O -0.503 -2.890 0.372
C 0.529 -0.023 -0.098
H -2.267 0.920 -2.769
P -0.447 -0.159 -1.715
C 2.700 -1.494 -0.927
H 1.803 1.136 1.173
H -1.781 0.679 1.102
H -1.048 -0.037 3.714
C 0.850 -1.225 2.106
O 0.401 -2.257 2.944
N -1.736 -0.034 2.974
H 1.904 1.546 -0.522
C 1.689 -0.996 -0.140
C 1.197 1.326 0.280
C 0.749 0.600 -2.884
O -2.304 -1.764 0.730
O -3.621 -0.040 -1.079
H 1.066 1.600 -2.589
N 3.405 -2.334 -0.119
H -0.275 2.322 1.247
N 2.929 -2.414 1.141
H 0.450 -3.078 2.446
H -3.413 -0.722 -0.431
H 0.251 0.667 -3.853
N 0.316 2.475 0.439
H 2.980 -1.364 -1.956
H -2.111 -0.974 2.899
H -1.098 2.848 -2.803
C -0.239 -0.607 1.156
N -1.086 -1.872 0.688
H 1.178 -0.419 2.764

Vibrational wavenumbers, cm⁻¹: 37, 54, 76, 93, 102, 119, 145, 156, 166, 181, 187, 191, 200, 216, 218, 242, 248, 258, 263, 281, 289, 305, 326, 350, 365, 377, 384, 396, 406, 418, 424, 445, 482, 492, 505, 515, 552, 566, 608, 640, 655, 694, 709, 716, 763, 807, 812, 837, 851, 867, 889, 895, 906, 924, 946, 958, 977, 983, 1009, 1038, 1046, 1066, 1078, 1108, 1135, 1148, 1151, 1154, 1196, 1212, 1230, 1247, 1261, 1283, 1296, 1313, 1322, 1324, 1351, 1361, 1378, 1393, 1411, 1426, 1431, 1451, 1470, 1475, 1479, 1491, 1511, 1521, 1578, 1595, 1618, 1644, 1664, 1681, 2990, 2993, 3037, 3062, 3074, 3114, 3146, 3274, 3379, 3402, 3470, 3478, 3490, 3575, 3579, 3606, 3682, 3778, 3804
Zero-point energy: 207.2 kcal/mol
Entropy at 298.15 K (vibrations below 60 cm^-1 counted as 60): 633.8 J/(mol K)
Rotational constants (GHz): 0.389, 0.268, 0.217

**C[P@]([C@H](N)NO)[C@]1(CN)c2c[nH]nc2[C@H](O)[C@@]1(NN)[N+](=O)[O-], C9H19N8O4P**

41
C[P@]([C@H](N)NO)[C@]1(CN)c2c[nH]nc2[C@H](O)[C@@]1(NN)[N+](=O)[O-] C9H19N8O4P
H 1.923 -0.674 2.422
O -1.449 -3.849 0.984
H -2.864 1.360 -2.225
H 2.536 0.141 -0.513
N 0.134 3.250 2.288
C 0.500 0.517 -0.047
C 1.640 0.420 -1.070
P 0.046 -1.057 0.921
H 0.663 -0.290 -2.708
H 2.946 1.618 1.895
H -1.404 -0.583 -1.504
O -2.444 1.429 1.312
C 0.866 1.513 1.018
H -2.107 0.560 1.568
H 2.485 -1.480 0.936
H 1.042 -2.587 -0.710
O -0.521 1.679 -2.868
H -3.537 1.048 -0.745
N -1.775 0.208 -0.989
C -0.854 1.160 -0.560
H -1.843 -2.693 -0.935
H -1.450 -3.677 1.928
H 0.116 -4.527 0.076
C 1.922 1.933 1.796
N 1.437 -0.573 -2.118
H 1.827 1.431 -1.453
O -0.102 3.266 -1.458
C -1.430 2.082 0.586
H 1.598 -2.392 2.163
C 0.053 -2.529 -0.259
C -0.190 2.358 1.366
N -0.458 2.134 -1.733
N 1.428 2.963 2.534
H -0.714 -3.140 -2.037
H 1.924 3.516 3.208
N -0.064 -3.696 0.630
C 1.682 -1.424 1.673
N -3.007 0.653 -1.511
N -0.932 -2.463 -1.317
H 2.253 -0.585 -2.718
H -1.876 2.984 0.176

Vibrational wavenumbers, cm⁻¹: 39, 52, 65, 81, 88, 122, 128, 140, 153, 153, 170, 178, 182, 196, 202, 241, 254, 257, 263, 274, 290, 302, 314, 328, 345, 360, 368, 378, 389, 409, 419, 440, 462, 476, 523, 539, 560, 627, 629, 660, 701, 710, 714, 751, 768, 775, 806, 814, 831, 833, 865, 894, 899, 899, 908, 924, 965, 981, 990, 1005, 1055, 1064, 1068, 1075, 1093, 1133, 1138, 1175, 1180, 1194, 1221, 1226, 1273, 1274, 1293, 1313, 1318, 1332, 1337, 1355, 1355, 1374, 1397, 1431, 1445, 1455, 1474, 1478, 1480, 1492, 1524, 1530, 1582, 1593, 1612, 1650, 1674, 1678, 2988, 3035, 3066, 3102, 3127, 3127, 3152, 3263, 3440, 3456, 3473, 3488, 3491, 3564, 3571, 3578, 3681, 3732, 3835
Zero-point energy: 206.7 kcal/mol
Entropy at 298.15 K (vibrations below 60 cm^-1 counted as 60): 647.3 J/(mol K)
Rotational constants (GHz): 0.371, 0.249, 0.212